**Geometry and vibrations, calculated (gas phase, Å, at the energy minimum)**

**C=CC[C@@H]1CC[C@H](N(C)C)C1=O, C10H17NO**

29
C10H17NO
C 1.203 -3.416 -1.693
C 0.636 -3.220 -0.504
C 0.812 -1.990 0.328
C -0.510 -1.253 0.537
C -1.137 -0.646 -0.720
C -1.826 0.623 -0.205
C -0.836 1.199 0.804
N 0.362 1.767 0.177
C 1.205 2.393 1.187
C 0.051 2.736 -0.861
C -0.353 -0.078 1.497
O 0.087 -0.157 2.619
H 1.857 -2.672 -2.129
H 1.035 -4.323 -2.255
H -0.016 -3.986 -0.096
H 1.521 -1.313 -0.153
H 1.215 -2.250 1.309
H -1.221 -1.935 1.017
H -1.826 -1.325 -1.217
H -0.352 -0.384 -1.431
H -2.734 0.354 0.340
H -2.115 1.317 -0.989
H -1.296 1.901 1.513
H 2.130 2.729 0.722
H 0.709 3.261 1.646
H 1.443 1.684 1.974
H -0.422 2.259 -1.715
H 0.982 3.184 -1.204
H -0.604 3.542 -0.498

Frequencies (harmonic, cm-1): 31, 60, 78, 85, 147, 163, 192, 244, 251, 287, 346, 355, 386, 413, 422, 455, 527, 577, 622, 664, 687, 813, 856, 875, 911, 928, 934, 948, 976, 1012, 1020, 1046, 1060, 1073, 1107, 1124, 1128, 1173, 1193, 1198, 1208, 1235, 1254, 1282, 1296, 1318, 1322, 1325, 1342, 1352, 1359, 1369, 1444, 1458, 1475, 1489, 1492, 1498, 1503, 1506, 1518, 1526, 1694, 1793, 2949, 2954, 2979, 3018, 3034, 3047, 3059, 3084, 3090, 3092, 3117, 3126, 3136, 3138, 3146, 3152, 3235
Zero-point energy: 161.2 kcal/mol
Entropy at 298.15 K (vibrations below 60 cm^-1 counted as 60): 466.9 J/(mol K)
Rotational constants (GHz): 1.413, 0.596, 0.553

**C=CC[C@@H]1CC[C@@H](S(C)(=O)=O)C1=O, C9H14O3S**

27
C9H14O3S
C -1.793 3.006 2.563
C -1.907 2.394 1.386
C -0.761 2.089 0.474
C -0.582 0.593 0.270
C -0.170 -0.226 1.492
C 0.350 -1.545 0.903
C 1.070 -1.127 -0.386
S 0.734 -2.305 -1.685
C 1.717 -1.754 -3.038
O -0.651 -2.157 -2.033
O 1.225 -3.579 -1.249
C 0.500 0.254 -0.735
O 0.897 0.955 -1.632
H -2.655 3.197 3.185
H -0.831 3.340 2.929
H -2.888 2.071 1.051
H 0.160 2.510 0.884
H -0.918 2.553 -0.502
H -1.500 0.156 -0.146
H -0.986 -0.379 2.193
H 0.630 0.298 2.022
H -0.493 -2.192 0.657
H 1.005 -2.092 1.574
H 2.153 -1.064 -0.277
H 1.456 -0.726 -3.271
H 1.474 -2.421 -3.863
H 2.765 -1.848 -2.769

Frequencies (harmonic, cm-1): 27, 61, 68, 72, 128, 146, 173, 193, 221, 257, 278, 308, 341, 352, 409, 473, 492, 535, 561, 569, 650, 708, 741, 784, 837, 853, 904, 930, 938, 955, 981, 983, 995, 1012, 1023, 1050, 1110, 1142, 1147, 1170, 1188, 1204, 1234, 1260, 1275, 1300, 1320, 1326, 1348, 1356, 1359, 1372, 1385, 1457, 1461, 1467, 1488, 1496, 1510, 1696, 1794, 2999, 3036, 3038, 3063, 3069, 3084, 3086, 3126, 3139, 3142, 3147, 3170, 3182, 3237
Zero-point energy: 139.2 kcal/mol
Entropy at 298.15 K (vibrations below 60 cm^-1 counted as 60): 489.6 J/(mol K)
Rotational constants (GHz): 1.722, 0.380, 0.348

**C=CC[C@@H]1CC[C@@H](S)C1=O, C8H12OS**

22
C8H12OS
C 3.065 -1.580 -0.534
C 2.287 -0.642 -1.071
C 0.801 -0.750 -1.211
C 0.074 0.327 -0.415
C 0.217 0.266 1.105
C -1.021 1.009 1.625
C -2.133 0.523 0.698
S -3.543 1.642 0.583
C -1.432 0.309 -0.641
O -1.987 0.139 -1.697
H 2.648 -2.509 -0.168
H 4.134 -1.448 -0.454
H 2.737 0.279 -1.429
H 0.508 -0.655 -2.259
H 0.470 -1.734 -0.870
H 0.402 1.315 -0.763
H 1.149 0.697 1.462
H 0.192 -0.778 1.430
H -1.230 0.812 2.673
H -0.891 2.086 1.500
H -2.476 -0.463 1.025
H -3.973 1.155 -0.589

Frequencies (harmonic, cm-1): 28, 70, 75, 148, 166, 190, 244, 283, 311, 356, 418, 461, 529, 552, 652, 710, 730, 850, 861, 887, 919, 930, 938, 960, 990, 1011, 1023, 1057, 1120, 1140, 1156, 1179, 1205, 1241, 1261, 1272, 1311, 1320, 1326, 1340, 1350, 1372, 1460, 1490, 1499, 1509, 1695, 1799, 2689, 3005, 3029, 3034, 3038, 3054, 3084, 3120, 3124, 3138, 3146, 3236
Zero-point energy: 114.5 kcal/mol
Entropy at 298.15 K (vibrations below 60 cm^-1 counted as 60): 430.2 J/(mol K)
Rotational constants (GHz): 2.858, 0.574, 0.499

**C=CC[C@@H]1CC[C@H](S)C1=O, C8H12OS**

22
C8H12OS
C 3.157 -1.277 -1.274
C 2.397 -0.411 -0.606
C 1.231 -0.803 0.248
C -0.091 -0.276 -0.301
C -0.261 1.244 -0.339
C -1.781 1.453 -0.287
C -2.277 0.381 0.680
S -2.088 0.988 2.388
C -1.288 -0.766 0.503
O -1.437 -1.879 0.942
H 2.971 -2.342 -1.217
H 3.983 -0.948 -1.887
H 2.613 0.650 -0.682
H 1.173 -1.888 0.328
H 1.359 -0.406 1.259
H -0.238 -0.676 -1.311
H 0.187 1.697 -1.220
H 0.206 1.685 0.544
H -2.216 1.264 -1.270
H -2.065 2.460 0.013
H -3.302 0.058 0.518
H -2.234 -0.208 2.972

Frequencies (harmonic, cm-1): 32, 62, 86, 151, 177, 190, 275, 279, 313, 353, 421, 510, 541, 610, 633, 671, 734, 838, 852, 882, 911, 939, 942, 951, 974, 1020, 1032, 1064, 1114, 1127, 1169, 1191, 1204, 1233, 1264, 1278, 1296, 1323, 1326, 1347, 1353, 1373, 1459, 1491, 1496, 1507, 1694, 1793, 2698, 3007, 3029, 3050, 3055, 3095, 3108, 3115, 3119, 3141, 3150, 3237
Zero-point energy: 114.8 kcal/mol
Entropy at 298.15 K (vibrations below 60 cm^-1 counted as 60): 427.9 J/(mol K)
Rotational constants (GHz): 2.175, 0.641, 0.587